# Computed conformers (gas phase, atoms numbered as in the SMILES, hydrogens last, from a machine-learned potential, ±0.4 kJ/mol)

## C[C@@H](N)[Si@](C)(C/C=N\O)c1cc(Cc2ccsc2)c2cnoc2n1

conformer: shape | energy above the lowest (kJ/mol)
- 1: C1-C2-N3-H29 -54°; C1-C2-Si4-C5 -171°; C2-Si4-C6-C7 -66°; Si4-C6-C7-N8 -110°; C7-N8-O9-H37 176° | 0.0
- 2: C1-C2-N3-H29 62°; C1-C2-Si4-C5 179°; C2-Si4-C6-C7 57°; Si4-C6-C7-N8 92°; C7-N8-O9-H37 178° | 1.8
- 3: C1-C2-N3-H29 -52°; C1-C2-Si4-C5 -174°; C2-Si4-C6-C7 168°; Si4-C6-C7-N8 116°; C7-N8-O9-H37 174° | 2.7
- 4: C1-C2-N3-H29 64°; C1-C2-Si4-C5 -165°; C2-Si4-C6-C7 -49°; Si4-C6-C7-N8 -112°; C7-N8-O9-H37 -175° | 2.7
- 5: C1-C2-N3-H29 59°; C1-C2-Si4-C5 60°; C2-Si4-C6-C7 -74°; Si4-C6-C7-N8 98°; C7-N8-O9-H37 174°; hydrogen bond N3-H···O9 2.23 Å | 4.2

## C[C@@H](N)c1c(CO)c2c(c(B(O)O)c1P(C)C)[C@H]1CCCC[C@@H]21

- 1: C1-C2-N3-H28 -178°; C1-C2-C4-C5 111°; C4-C5-C6-O7 180°; C5-C6-O7-H32 -180°; C9-C10-B11-O12 61° | 0.0
- 2: C1-C2-N3-H28 -59°; C1-C2-C4-C5 -66°; C4-C5-C6-O7 127°; C5-C6-O7-H32 177°; C9-C10-B11-O12 66° | 8.5
- 3: C1-C2-N3-H28 -58°; C1-C2-C4-C5 -74°; C4-C5-C6-O7 155°; C5-C6-O7-H32 178°; C9-C10-B11-O12 115° | 12.5
- 4: C1-C2-N3-H28 34°; C1-C2-C4-C5 99°; C4-C5-C6-O7 -70°; C5-C6-O7-H32 -177°; C9-C10-B11-O12 -62° | 18.6
- 5: C1-C2-N3-H28 -163°; C1-C2-C4-C5 102°; C4-C5-C6-O7 -68°; C5-C6-O7-H32 -178°; C9-C10-B11-O12 -59° | 19.6

## C[C@@H](N)c1c(CO)c2c(c(B(O)O)c1P(C)C)[C@H]1CCCC[C@H]21

- 1: C1-C2-N3-H28 -166°; C1-C2-C4-C5 -67°; C4-C5-C6-O7 -71°; C5-C6-O7-H32 64°; C9-C10-B11-O12 118°; hydrogen bond O7-H···N3 1.88 Å | 0.0
- 2: C1-C2-N3-H28 -176°; C1-C2-C4-C5 -66°; C4-C5-C6-O7 96°; C5-C6-O7-H32 52°; C9-C10-B11-O12 87° | 2.4
- 3: C1-C2-N3-H28 -172°; C1-C2-C4-C5 -74°; C4-C5-C6-O7 165°; C5-C6-O7-H32 -58°; C9-C10-B11-O12 107° | 3.4
- 4: C1-C2-N3-H28 58°; C1-C2-C4-C5 98°; C4-C5-C6-O7 76°; C5-C6-O7-H32 -177°; C9-C10-B11-O12 -54° | 6.7
- 5: C1-C2-N3-H28 -161°; C1-C2-C4-C5 102°; C4-C5-C6-O7 -64°; C5-C6-O7-H32 -53°; C9-C10-B11-O12 110° | 7.4